Bonds broken and formed (computed, gas phase, 298.15 K, bond dissociation enthalpies in kcal/mol, ±0.6 kcal/mol):

N#Cc1ccc2cc(C(N)=O)oc2c1 + C -> Cc1ccc2cc(C(N)=O)oc2c1 + C#N
Broken: C-C in N#Cc1ccc2cc(C(N)=O)oc2c1 133.5, C-H in C 104.7
Formed: C-C in Cc1ccc2cc(C(N)=O)oc2c1 103.6, C-H in C#N 126.3
ΔH = 238.2 - 229.9 = 8.3 kcal/mol